Computed reaction energies (isolated molecules, 298.15 K, ±0.4 to 1 kcal/mol)

| reaction | type | reaction enthalpy (kcal/mol) | ΔG (kcal/mol) |
| --- | --- | --- | --- |
| C=Cc1ccc(S(C)(=O)=O)cc1Cl + O[N+](=O)[O-] (nitric acid) → C=Cc1cc([N+](=O)[O-])c(S(C)(=O)=O)cc1Cl + O (water) | nitration of the aromatic ring with nitric acid | -22.3 | -20.5 |
| C=Cc1ccc(S(C)(=O)=O)cc1Cl + BrBr (bromine) → CS(=O)(=O)c1ccc(C(Br)CBr)c(Cl)c1 | addition of bromine to the C=C bond | -25.6 | -13.6 |
| C=Cc1ccc(S(C)(=O)=O)cc1Cl + ClCl (chlorine) → C=Cc1ccc(S(C)(=O)=O)c(Cl)c1Cl + Cl (hydrogen chloride) | chlorination of the aromatic ring | -23.3 | -22.4 |
| C=Cc1ccc(S(C)(=O)=O)cc1Cl + ClCl (chlorine) → C=Cc1ccc(S(=O)(=O)CCl)cc1Cl + Cl (hydrogen chloride) | chlorination of a saturated carbon | -23.0 | -22.2 |
| C=Cc1ccc(S(C)(=O)=O)cc1Cl + O[N+](=O)[O-] (nitric acid) → C=Cc1c(Cl)cc(S(C)(=O)=O)cc1[N+](=O)[O-] + O (water) | nitration of the aromatic ring with nitric acid | -21.9 | -20.6 |
| C=Cc1ccc(S(C)(=O)=O)cc1Cl + [H][H] (hydrogen) → CCc1ccc(S(C)(=O)=O)cc1Cl | hydrogenation of the C=C bond | -29.8 | -21.1 |
| C=Cc1ccc(S(C)(=O)=O)cc1Cl + O (water) → CS(=O)(=O)c1ccc(CCO)c(Cl)c1 | addition of water to the C=C bond | -8.4 | 2.8 |
| C=Cc1ccc(S(C)(=O)=O)cc1Cl + Cl (hydrogen chloride) → CS(=O)(=O)c1ccc(CCCl)c(Cl)c1 | addition of hydrogen chloride to the C=C bond | -14.1 | -3.1 |
| ClC1C2CC12 + O (water) → OC1C2CC12 + Cl (hydrogen chloride) | exchange of chlorine for hydroxyl | 4.7 | 5.2 |
| ClC1C2CC12 + [H][H] (hydrogen) → ClCC1CC1 (chloromethylcyclopropane) | opening of the four-membered ring with hydrogen | -45.7 | -37.8 |
| ClC1C2CC12 + ClCl (chlorine) → ClC1C2CC12Cl + Cl (hydrogen chloride) | chlorination of a saturated carbon | -26.2 | -25.8 |
| ClC1C2CC12 + ClCl (chlorine) → ClC1(Cl)C2CC21 + Cl (hydrogen chloride) | chlorination of a saturated carbon | -26.1 | -25.5 |
| ClC1C2CC12 → C1=C2CC12 + Cl (hydrogen chloride) | loss of hydrogen chloride | 46.3 | 35.3 |
| ClC1C2CC12 + [H][H] (hydrogen) → CC1CC1Cl | opening of the three-membered ring with hydrogen | -45.2 | -37.3 |
| C=CC(NC=Cc1ccc(N)cc1)NC(C)=O + Cl (hydrogen chloride) → C=CC(NC(C)=O)NC(Cl)Cc1ccc(N)cc1 | addition of hydrogen chloride to the C=C bond | -11.2 | 0.1 |
| C=CC(NC=Cc1ccc(N)cc1)NC(C)=O + O (water) → C=CC(N)NC=Cc1ccc(N)cc1 + CC(=O)O (acetic acid) | hydrolysis of the C(=O)-N bond | 5.0 | 3.5 |
| C=CC(NC=Cc1ccc(N)cc1)NC(C)=O + ClCl (chlorine) → C=CC(NC=Cc1ccc(N)cc1)NC(=O)CCl + Cl (hydrogen chloride) | chlorination of a saturated carbon | -26.1 | -24.6 |
| C=CC(NC=Cc1ccc(N)cc1)NC(C)=O + [H][H] (hydrogen) → CCC(NC=Cc1ccc(N)cc1)NC(C)=O | hydrogenation of the C=C bond | -30.8 | -22.3 |
| C=CC(NC=Cc1ccc(N)cc1)NC(C)=O + C=CC=C (1,3-butadiene) → CC(=O)NC(NC=Cc1ccc(N)cc1)C1CC=CCC1 | Diels-Alder reaction with 1,3-butadiene | -40.7 | -25.2 |
| C=CC(NC=Cc1ccc(N)cc1)NC(C)=O + Br (hydrogen bromide) → CC(=O)NC(CCBr)NC=Cc1ccc(N)cc1 | addition of hydrogen bromide to the C=C bond | -16.1 | -5.4 |
| C=CC(NC=Cc1ccc(N)cc1)NC(C)=O + ClCl (chlorine) → C=CC(NC=Cc1ccc(N)c(Cl)c1)NC(C)=O + Cl (hydrogen chloride) | chlorination of the aromatic ring | -30.8 | -29.7 |
| C=CC(NC=Cc1ccc(N)cc1)NC(C)=O + O[N+](=O)[O-] (nitric acid) → C=CC(NC=Cc1ccc(N)cc1[N+](=O)[O-])NC(C)=O + O (water) | nitration of the aromatic ring with nitric acid | -30.7 | -28.4 |
| O=C(O)OCc1ccc(Cl)cc1 + C (methane) → COC(=O)O + Cc1ccc(Cl)cc1 | exchange of groups with methane | 3.8 | 0.7 |
| O=C(O)OCc1ccc(Cl)cc1 + O (water) → O=C(O)O + OCc1ccc(Cl)cc1 | hydrolysis of the C(=O)-O bond | 4.7 | 3.2 |
| O=C(O)OCc1ccc(Cl)cc1 + O[N+](=O)[O-] (nitric acid) → O=C(O)OCc1ccc(Cl)cc1[N+](=O)[O-] + O (water) | nitration of the aromatic ring with nitric acid | -26.3 | -24.5 |
| O=C(O)OCc1ccc(Cl)cc1 + ClCl (chlorine) → O=C(O)OCc1ccc(Cl)c(Cl)c1 + Cl (hydrogen chloride) | chlorination of the aromatic ring | -27.0 | -26.2 |
| O=C(O)OCc1ccc(Cl)cc1 + ClCl (chlorine) → O=C(O)OCc1ccc(Cl)cc1Cl + Cl (hydrogen chloride) | chlorination of the aromatic ring | -28.4 | -27.6 |
| O=C(O)OCc1ccc(Cl)cc1 + CN (methylamine) → CNC(=O)OCc1ccc(Cl)cc1 + O (water) | condensation of the acid with methylamine | -9.1 | -8.7 |
| O=C(O)OCc1ccc(Cl)cc1 + ClCl (chlorine) → O=C(O)OC(Cl)c1ccc(Cl)cc1 + Cl (hydrogen chloride) | chlorination of a saturated carbon | -28.3 | -27.9 |
| O=C(O)OCc1ccc(Cl)cc1 + CO (methanol) → COC(=O)OCc1ccc(Cl)cc1 + O (water) | esterification with methanol | -4.7 | -3.4 |